## Computed geometry (gas phase, Å, at the energy minimum)

27
C8H16N2O
H -1.7793 -0.9257 -1.2989
H -1.7431 1.3730 0.8889
H 0.4169 -2.7043 1.1360
H 0.8927 -1.4465 -1.3394
H 0.9899 -1.6841 2.4506
H -2.2026 0.4441 -2.3226
H -1.8876 1.8300 2.5685
H 0.6168 1.6273 -2.4119
H 0.3202 2.6637 -1.0013
N -0.7084 0.8454 -0.9331
C -0.7585 0.1820 2.2196
C -0.1406 1.9536 -1.6862
H 2.6038 -2.2037 0.2767
N -1.6493 1.1490 1.8704
C 0.2982 0.2149 -0.0790
C 1.9834 -1.3421 0.5159
H 2.0799 -0.1355 -1.3248
C 0.7703 -1.7046 1.3862
C 1.3643 -0.6852 -0.7138
H -0.7075 -0.4514 -2.6286
H -0.9329 2.4639 -2.2322
H 2.6121 -0.6169 1.0361
H -1.2036 -1.1565 0.6538
C -1.3744 -0.0748 -1.8425
H 0.8257 1.0411 0.4091
C -0.3087 -0.6663 1.0402
O -0.3777 0.0097 3.3624
SMILES: CN(C)[C@@H]1CCC[C@H]1C(N)=O

46
C16H24N6
H 1.7433 -1.7892 -0.5219
H -1.6085 0.6984 3.2215
N -3.0992 3.5882 0.3118
H 2.6637 -3.3718 0.8837
H 2.0629 2.9720 -3.9972
H -2.6420 -0.0414 1.9992
N -0.4858 2.2793 -0.3535
C -2.2681 3.2114 1.4257
C 0.8622 2.7067 -2.2592
H 1.5063 -4.3624 1.7741
C 3.2480 -1.8383 -2.8619
H -4.0278 1.8733 -0.2368
N -1.8422 1.8157 1.4386
C 0.3910 1.8028 -1.2788
C -2.3492 0.9059 2.4464
H -2.5358 3.4903 -0.5260
H 1.3187 -4.1510 0.0297
H -3.2264 1.3605 2.8972
H -0.8438 -3.5707 2.1169
H -1.3677 -2.0077 1.4684
C 0.4202 -0.3262 -0.1583
H -2.8254 3.3810 2.3430
H 2.2261 -1.4563 2.4425
H 2.6871 0.5788 -4.1514
H 0.5750 -0.8744 2.7080
C 1.1796 -1.7547 2.5088
H 1.0726 -2.4532 3.3393
C 1.6117 -3.6535 0.9548
H 0.5255 3.7317 -2.2000
H 3.4413 -2.8800 -3.0742
C 2.0876 0.9273 -3.3225
H -1.3893 3.8534 1.3988
C 0.7378 -2.4301 1.2115
C -0.8968 1.4070 0.5525
N 0.9530 -1.5524 0.0517
H -4.9597 3.2179 -0.2591
H -1.0250 -3.3538 0.3702
C 1.7082 2.2777 -3.2482
C -0.7226 -2.8638 1.2957
H 1.1970 -2.1222 -2.5681
C 0.8341 0.4597 -1.3055
C 1.6585 0.0126 -2.3779
N -4.2443 2.7313 0.2613
H 4.0881 -1.1570 -2.8717
C 2.0120 -1.4068 -2.5956
N -0.4515 0.1340 0.7164
SMILES: C=Cc1cccc2nc(N(C)CNN)nc(NC(C)(C)C)c12

27
C12H13FO
H 0.6228 1.6305 2.2662
C -0.1042 0.9700 2.7412
F 1.7915 1.9515 -4.4911
C 0.5499 -1.2679 3.6159
C -0.5134 0.0632 -1.6392
H -0.1897 1.2423 3.7904
C -1.3696 -0.5851 -0.6362
C -0.9815 1.1993 -2.3095
H -1.0627 1.1485 2.2509
H -2.4237 -0.6769 -0.8691
O -1.9040 -1.6951 1.3306
C 0.3977 -0.9640 1.1594
C 1.5346 0.2027 -2.9437
C -0.9761 -1.0624 0.5518
H -1.9615 1.5877 -2.0667
H -0.5676 2.7233 -3.7852
H 1.1074 -1.3414 -1.5299
C -0.2129 1.8430 -3.2701
C 0.7469 -0.4319 -1.9892
C 1.0394 1.3341 -3.5630
C 0.3116 -0.4604 2.5784
H 0.4661 -0.9134 4.6340
H -1.5406 -1.7874 2.2188
H 2.5060 -0.1788 -3.2210
H 0.8570 -2.2948 3.4679
H 1.0049 -0.2883 0.5589
H 0.8716 -1.9485 1.1494
SMILES: C=C(C)C/C(O)=C\c1ccc(F)cc1

20
C6H9NO4
H -1.7256 -2.2724 -1.5525
O -2.8046 0.7715 -1.1314
H -2.1341 -1.2363 0.6745
H 1.4714 2.9517 0.5449
C -1.0424 -1.4974 -1.2214
C 2.1492 2.1970 0.9336
C -0.0010 -0.7538 0.5572
O 0.8433 0.9166 -0.9407
H 2.5797 2.5126 1.8763
O -1.7919 1.4948 0.6493
H 0.1242 -2.8844 0.0396
O 1.4235 0.9951 1.2272
H 2.9259 1.9984 0.2003
H 0.1131 -0.9647 1.6144
H 1.1641 -1.8857 -1.0024
C 0.7854 0.4715 0.1790
C -1.4448 -0.7061 0.0211
N -2.0580 0.6364 -0.1788
C 0.2302 -1.9200 -0.4500
H -0.8078 -0.8247 -2.0403
SMILES: COC(=O)[C@@H]1CC[C@@H]1[N+](=O)[O-]

20
C6H9NO4
C -0.8973 1.4717 -0.3708
O 2.2871 -0.8752 -1.4401
H -1.2233 1.4181 -2.6215
N 1.4707 -0.2926 -2.1370
H 1.1257 0.8631 0.2571
C -0.0759 -1.4540 3.1176
O 0.3012 -0.4734 2.1415
O 1.6286 0.0242 -3.3049
H 0.4126 -1.1510 4.0359
H 0.2618 -2.4386 2.8069
C 0.1624 0.0411 -1.5156
O -0.9342 -1.6003 0.6409
H -0.8067 2.4269 0.1355
C -0.2093 -0.6792 0.9235
C 0.1853 0.4032 -0.0344
C -0.4585 1.3967 -1.8529
H -1.8964 1.0664 -0.2269
H 0.3138 2.1265 -2.0846
H -0.4923 -0.8065 -1.7096
H -1.1554 -1.4672 3.2395
SMILES: COC(=O)[C@@H]1CC[C@H]1[N+](=O)[O-]

26
C12H9NO3S
O -1.3255 0.4178 2.6441
H 3.8294 0.4415 -1.9383
C -1.5299 -0.6109 0.2507
C 2.6921 0.9180 1.2173
C -0.2820 -0.8095 -0.2931
H -0.6324 2.1715 0.5582
O -3.5151 0.4034 1.4804
H 0.7766 0.2858 1.9518
H -3.4766 -1.6180 -0.2075
H 1.6003 -0.5897 -2.1659
C -1.9757 -3.2347 -2.2001
C 1.4354 0.3375 1.0976
C 3.1613 0.4137 -1.0897
C 3.5550 0.9605 0.1281
S -2.0920 0.5482 1.4416
H -2.0312 2.8557 1.4356
C -2.4227 -1.5159 -0.3933
C -1.6619 -2.2041 -1.2803
O -0.3649 -1.7822 -1.2344
H -2.2549 2.2063 -0.2167
H 4.5316 1.4120 0.2279
C 1.9083 -0.1666 -1.2209
N -2.2522 -4.0738 -2.9493
C -1.7065 2.1075 0.7154
H 2.9990 1.3270 2.1691
C 1.0343 -0.2011 -0.1283
SMILES: CS(=O)(=O)c1cc(C#N)oc1-c1ccccc1